Tautomeric equilibria, calculated (gas phase, 298.15 K, ±0.3 to 0.7 kcal/mol):

tautomer A: tautomer B, ΔH (A to B) (kcal/mol), ΔG (A to B) (kcal/mol)
- C=CC(N=C(C)O)OC=N: C=CC(NC(C)=O)OC=N, -8.0, -9.4
- C=CC(NC(=C)O)OC=N: C=CC(NC(C)=O)OC=N, -22.5, -23.2
- CC(=O)OCN=C(O)NCc1ccccc1: CC(=O)OCNC(=O)NCc1ccccc1, -14.2, -14.0
- C=C(O)OCN=C(O)NCc1ccccc1: CC(=O)OCNC(=O)NCc1ccccc1, -42.9, -43.4
- C=C(O)OCNC(=O)NCc1ccccc1: CC(=O)OCNC(=O)NCc1ccccc1, -29.1, -28.9
- CC(=O)OCNC(O)=NCc1ccccc1: CC(=O)OCNC(=O)NCc1ccccc1, -17.8, -16.8
- C=C(O)OC(N=C(O)c1ccccc1)OC: COC(NC(=O)c1ccccc1)OC(C)=O, -34.7, -36.0
- COC(N=C(O)c1ccccc1)OC(C)=O: COC(NC(=O)c1ccccc1)OC(C)=O, -9.6, -10.5
- C=C(O)OC(NC(=O)c1ccccc1)OC: COC(NC(=O)c1ccccc1)OC(C)=O, -25.8, -26.5
- C=C(O)OCCCCS: CC(=O)OCCCCS, -26.2, -26.0
- C=C(O)N(C)CBr: CC(=O)N(C)CBr, -21.7, -22.3
- [O-][N+](O)=CC1CCCC1: O=[N+]([O-])CC1CCCC1, -11.8, -12.6
- COC(O)=CCC(C)S: COC(=O)CCC(C)S, -25.7, -25.4
- C=CC1=C(O)OC(Cc2ccccc2)C1: C=CC1CC(Cc2ccccc2)OC1=O, -18.3, -17.9
- CSC1CCCC(=[N+]([O-])O)N1: CSC1CCCC([N+](=O)[O-])N1, -8.8, -8.4
- CC(O)=NCN(C)C(=O)CN(C)C: CC(=O)NCN(C)C(=O)CN(C)C, -10.6, -12.4
- CC(O)=NCN(C)C(O)=CN(C)C: CC(=O)NCN(C)C(=O)CN(C)C, -33.1, -34.7
- C=C(O)NCN(C)C(=O)CN(C)C: CC(=O)NCN(C)C(=O)CN(C)C, -25.5, -27.4
- C=C(O)NCN(C)C(O)=CN(C)C: CC(=O)NCN(C)C(=O)CN(C)C, -46.1, -47.4
- C=CCCC(N)=O: C=CCCC(=N)O, 11.7, 12.6
- C=CCC=C(N)O: C=CCCC(=N)O, -10.9, -11.0